Calculated conformers (isolated molecules, atoms numbered as in the SMILES, hydrogens last, machine-learned potential, ±0.4 kJ/mol)

C=C(C)[C@@H](CC=O)Cc1ccc(N)cc1

conformer	shape	relative energy (kJ/mol)
1	C1-C2-C4-C5 125°; C2-C4-C5-C6 -55°; C4-C5-C6-O7 124°; C2-C4-C8-C9 172°; C4-C8-C9-C10 -77°	0.00
2	C1-C2-C4-C5 124°; C2-C4-C5-C6 -161°; C4-C5-C6-O7 3°; C2-C4-C8-C9 66°; C4-C8-C9-C10 79°	1.30
3	C1-C2-C4-C5 126°; C2-C4-C5-C6 -55°; C4-C5-C6-O7 123°; C2-C4-C8-C9 59°; C4-C8-C9-C10 75°	1.85
4	C1-C2-C4-C5 107°; C2-C4-C5-C6 -76°; C4-C5-C6-O7 -15°; C2-C4-C8-C9 171°; C4-C8-C9-C10 111°	3.58
5	C1-C2-C4-C5 126°; C2-C4-C5-C6 -164°; C4-C5-C6-O7 -120°; C2-C4-C8-C9 64°; C4-C8-C9-C10 -92°	4.63

S=C(NCl)Nc1cccs1

conformer	shape	relative energy (kJ/mol)
1	S1-C2-N3-Cl4 154°; S1-C2-N5-C6 0°; C2-N5-C6-C7 -176°	0.00
2	S1-C2-N3-Cl4 -153°; S1-C2-N5-C6 2°; C2-N5-C6-C7 -36°	5.51
3	S1-C2-N3-Cl4 137°; S1-C2-N5-C6 157°; C2-N5-C6-C7 140°	13.76
4	S1-C2-N3-Cl4 -15°; S1-C2-N5-C6 -174°; C2-N5-C6-C7 -88°	16.43

NC(=O)COC(=O)/C=C\C(=O)O

conformer	shape	relative energy (kJ/mol)
1	H13-N1-C2-O3 174°; N1-C2-C4-O5 -3°; C2-C4-O5-C6 91°; C4-O5-C6-O7 -6°; O5-C6-C8-C9 85°; hydrogen bond N1-H···O11 1.96 Å	0.00
2	H13-N1-C2-O3 -178°; N1-C2-C4-O5 11°; C2-C4-O5-C6 -163°; C4-O5-C6-O7 0°; O5-C6-C8-C9 6°; hydrogen bond N1-H···O11 2.12 Å	6.18
3	H13-N1-C2-O3 180°; N1-C2-C4-O5 -2°; C2-C4-O5-C6 177°; C4-O5-C6-O7 -1°; O5-C6-C8-C9 -180°; hydrogen bond O12-H···O7 1.66 Å	7.68